## Isomers (computed, isolated molecules, 298.15 K)

### C18H34N2 (±1.3 kJ/mol)

isomer: enthalpy above the lowest of these (kJ/mol)
C1CCNC[C@@H](CCC[C@]23CCC[C@@H]2CNCC3)CC1: 11
C1CCNC[C@@H](CCC[C@@]23CCC[C@H]2CNCC3)CC1: 11
C1CCNC[C@@H](CCC[C@]23CCC[C@H]2CNCC3)CC1: 5
C1CCNC[C@@H](CCC[C@@]23CCC[C@@H]2CNCC3)CC1: 0

### C14H16 (±3 kJ/mol)

C(=CCc1ccccc1)=CCC1CC1: 127
C(#CCC1CCC1)Cc1ccccc1: 121
C(=CCc1ccccc1)=CC1CCC1: 115
C(=CCC1CCC1)=Cc1ccccc1: 107
C=CCCC=C=CCc1ccccc1: 102
C=C(C)CC=C=CCc1ccccc1: 86
C(/C=C/C1CCC1)=C\c1ccccc1: 44
Cc1ccc(/C=C/C=C\C2CC2)cc1: 44
C/C=C/C=C/C=C/Cc1ccccc1: 10
C=C(C)/C=C/C=C/Cc1ccccc1: 9
C=C(C)/C=C/C(=C)Cc1ccccc1: 8
CC/C=C/C=C/C=C/c1ccccc1: 0